Tautomeric equilibria, computed (isolated molecules, 298.15 K, ±0.6 kcal/mol):

tautomer A	tautomer B	ΔH (A to B) (kcal/mol)	ΔG (A to B) (kcal/mol)
OB(O)C(NS)=C(O)O	O=C(O)C(NS)B(O)O	-14.6	-14.4
O=[N+]([O-])c1ccc(C(NS)=C(O)O)cc1	O=C(O)C(NS)c1ccc([N+](=O)[O-])cc1	-19.6	-19.5
OC(O)=C(N[SiH3])Oc1ccccc1	O=C(O)C(N[SiH3])Oc1ccccc1	-22.8	-22.6
O=C(O)C(N=c1cc[nH]cc1)C1CO1	O=C(O)C(Nc1ccncc1)C1CO1	-9.6	-9.7
OC(O)=C(N=c1cc[nH]cc1)C1CO1	O=C(O)C(Nc1ccncc1)C1CO1	-31.8	-32.0
OC(O)C(Nc1ccncc1)=C1CO1	O=C(O)C(Nc1ccncc1)C1CO1	-33.6	-33.0
OC(O)C(N=c1cc[nH]cc1)=C1CO1	O=C(O)C(Nc1ccncc1)C1CO1	-43.5	-42.8